Calculated conformers (isolated molecules, atoms numbered as in the SMILES, hydrogens last, ±0.004 eV):

CC(C)[C@H]1C[C@H]([N+](=O)[O-])CCC1=O

| conformer | shape | ΔE (eV) |
| --- | --- | --- |
| 1 | C1-C2-C4-C5 -51°; C5-C6-N7-O8 -130° | 0.000 |
| 2 | C1-C2-C4-C5 178°; C5-C6-N7-O8 118° | 0.039 |
| 3 | C1-C2-C4-C5 -56°; C5-C6-N7-O8 -34° | 0.098 |
| 4 | C1-C2-C4-C5 69°; C5-C6-N7-O8 112° | 0.137 |
| 5 | C1-C2-C4-C5 45°; C5-C6-N7-O8 -43° | 0.144 |

CC(C)[C@H]1C[C@@H]([N+](=O)[O-])CCC1=O

| conformer | shape | ΔE (eV) |
| --- | --- | --- |
| 1 | C1-C2-C4-C5 72°; C5-C6-N7-O8 -119° | 0.000 |
| 2 | C1-C2-C4-C5 167°; C5-C6-N7-O8 -119° | 0.009 |
| 3 | C1-C2-C4-C5 -54°; C5-C6-N7-O8 -91° | 0.084 |
| 4 | C1-C2-C4-C5 -70°; C5-C6-N7-O8 -102° | 0.140 |
| 5 | C1-C2-C4-C5 53°; C5-C6-N7-O8 -111° | 0.152 |

C1C[C@H]2[C@H]3CC[C@H]3[C@@H]2CN1

| conformer | shape | ΔE (eV) |
| --- | --- | --- |
| 1 | C4 on C3 equatorial; C7 on C8 equatorial | 0.000 |
| 2 | C4 on C3 equatorial; C7 on C8 equatorial | 0.005 |
| 3 | differs in other angles | 0.156 |

O/N=C\Cn1ncnc1Sc1ncc(NO)o1

| conformer | shape | ΔE (eV) |
| --- | --- | --- |
| 1 | H18-O1-N2-C3 180°; N2-C3-C4-N5 179°; C3-C4-N5-N6 66°; N8-C9-S10-C11 -115°; C9-S10-C11-N12 -6° | 0.000 |
| 2 | H18-O1-N2-C3 180°; N2-C3-C4-N5 -174°; C3-C4-N5-N6 -50°; N8-C9-S10-C11 -111°; C9-S10-C11-N12 -14° | 0.030 |
| 3 | H18-O1-N2-C3 -179°; N2-C3-C4-N5 -176°; C3-C4-N5-N6 -53°; N8-C9-S10-C11 -111°; C9-S10-C11-N12 -14° | 0.034 |

O/N=C/[C@H]1CC[C@@]2(F)COCN[C@]23OCC[C@@H]13

| conformer | shape | ΔE (eV) |
| --- | --- | --- |
| 1 | H18-O1-N2-C3 -179°; N2-C3-C4-C5 -1°; C3 on C4 axial; F8 on C7 axial; C9 on C7 equatorial; N12 on C13 axial; O14 on C13 equatorial; C16 on C17 equatorial; C6 on C7 axial; F8 on C7 equatorial; O14 on C13 axial; C17 on C13 equatorial | 0.000 |
| 2 | H18-O1-N2-C3 178°; N2-C3-C4-C5 140°; C3 on C4 axial; F8 on C7 axial; C9 on C7 equatorial; N12 on C13 axial; O14 on C13 equatorial; C16 on C17 equatorial; C6 on C7 axial; F8 on C7 equatorial; O14 on C13 axial; C17 on C13 equatorial | 0.100 |
| 3 | H18-O1-N2-C3 178°; N2-C3-C4-C5 -110°; C3 on C4 axial; F8 on C7 axial; C9 on C7 equatorial; N12 on C13 axial; O14 on C13 equatorial; C16 on C17 equatorial; C6 on C7 axial; F8 on C7 equatorial; O14 on C13 axial; C17 on C13 equatorial; hydrogen bond N12-H···N2 2.05 Å | 0.122 |
| 4 | H18-O1-N2-C3 178°; N2-C3-C4-C5 16°; C3 on C4 axial; F8 on C7 axial; C9 on C7 equatorial; N12 on C13 axial; O14 on C13 equatorial; C16 on C17 equatorial; C6 on C7 axial; F8 on C7 equatorial; O14 on C13 axial; C17 on C13 equatorial | 0.154 |

O/N=C/[C@H]1CC[C@@]2(F)COCN[C@@]23OCC[C@H]13

| conformer | shape | ΔE (eV) |
| --- | --- | --- |
| 1 | H18-O1-N2-C3 -180°; N2-C3-C4-C5 120° | 0.000 |
| 2 | H18-O1-N2-C3 -179°; N2-C3-C4-C5 -7° | 0.017 |
| 3 | H18-O1-N2-C3 180°; N2-C3-C4-C5 -110° | 0.025 |